Acidities, calculated (gas phase, 298.15 K, from a machine-learned potential, ±0.02 eV)

C=CC1CC1CC(C)=O:

ion formed: atom; deprotonation enthalpy (eV)
C=CC1CC1[CH-]C(C)=O: C; 15.747
C=CC1CC1CC([CH2-])=O: C; 15.869

O=CCCC(=O)C1CO1:

O=C[CH-]CC(=O)C1CO1: C; 15.241
O=CC[CH-]C(=O)C1CO1: C; 15.277
O=CCCC(=O)[C-]1CO1: C; 16.190

COCBC[N+](=O)[O-]:

COCB[CH-][N+](=O)[O-]: C; 14.286

NS(=O)(=O)c1cnsn1:

[NH-]S(=O)(=O)c1cnsn1: N; 14.445

NC(O)CCC(=O)O:

NC(O)CCC(=O)[O-]: O; 14.475
NC(O)C[CH-]C(=O)O: C; 15.478

CC(CCN)C(=O)O:

CC(CCN)C(=O)[O-]: O; 14.811
C[C-](CCN)C(=O)O: C; 15.940

N#CC1CN(S)CCO1:

N#CC1CN([S-])CCO1: S; 14.802
N#C[C-]1CN(S)CCO1: C; 15.847

Sc1ccc(C2CC2)s1:

[S-]c1ccc(C2CC2)s1: S; 14.568

C=CN=CC=CC(N)=O:

C=CN=CC=CC([NH-])=O: N; 15.170

CCC1CCCCC1=O:

CC[C-]1CCCCC1=O: C; 15.903
CCC1CCC[CH-]C1=O: C; 15.959